Electron affinities of radicals, computed (gas phase, 298.15 K, ±0.6 kcal/mol)

radical,anion,electron affinity (kcal/mol)
C#C[CH]C(=O)C(C=O)=CC=C,C#C[CH-]C(=O)C(C=O)=CC=C,56.3
C#C[CH]C(=O)C(=CC=C)c1ccc(C#N)cc1,C#C[CH-]C(=O)C(=CC=C)c1ccc(C#N)cc1,63.7
[C]#CCC(=O)C(C=O)=CC=C,[C-]#CCC(=O)C(C=O)=CC=C,79.2
[C]#CCC(=O)C(=CC=C)c1ccc(C#N)cc1,[C-]#CCC(=O)C(=CC=C)c1ccc(C#N)cc1,83.7